**Conformers of C#C/C=C/C=C/C=C/C=O (computed, isolated molecules, atoms numbered as in the SMILES, hydrogens last, from a machine-learned potential, ±0.1 kcal/mol)**

conformer	shape	ΔE (kcal/mol)
1	C3-C4-C5-C6 -180°; C5-C6-C7-C8 -180°; C7-C8-C9-O10 180°	0.00
2	C3-C4-C5-C6 180°; C5-C6-C7-C8 -180°; C7-C8-C9-O10 0°	1.69
3	C3-C4-C5-C6 -180°; C5-C6-C7-C8 13°; C7-C8-C9-O10 179°	2.97
4	C3-C4-C5-C6 -179°; C5-C6-C7-C8 19°; C7-C8-C9-O10 -1°	4.97
5	C3-C4-C5-C6 28°; C5-C6-C7-C8 21°; C7-C8-C9-O10 179°	6.37